Distorted molecules, calculated positions (bohr) and forces (hartree/bohr, ±0.00018). Atoms in the order of the SMILES, hydrogens last

## CC(C)(C)[C@@H](C#N)C[C@H]1CO1

Energy above the relaxed shape: 0.0194 hartree

C1: at (0.393, -3.530, -1.723); force (-0.0386, -0.0026, 0.0079)
C2: at (0.532, -2.299, 0.916); force (0.0271, 0.0165, -0.0383)
C3: at (-0.697, -3.933, 2.787); force (-0.0138, -0.0305, 0.0323)
C4: at (3.342, -2.039, 1.527); force (0.0175, 0.0457, 0.0146)
C5: at (-0.850, 0.322, 0.782); force (0.0564, -0.0001, 0.0194)
C6: at (-0.696, 1.464, 3.331); force (-0.0136, -0.0264, -0.0629)
N7: at (-0.608, 2.393, 5.253); force (0.0049, 0.0269, 0.0570)
C8: at (0.306, 2.214, -1.120); force (-0.0181, -0.0202, -0.0253)
C9: at (-1.407, 4.471, -1.326); force (0.0356, 0.0142, 0.0225)
C10: at (-1.824, 5.766, -3.713); force (0.0200, -0.0288, -0.0235)
O11: at (-3.611, 4.091, -2.665); force (-0.0352, -0.0060, 0.0032)
H12: at (1.439, -2.586, -3.189); force (0.0010, 0.0079, -0.0034)
H13: at (-1.668, -3.709, -2.231); force (0.0197, 0.0041, -0.0025)
H14: at (1.081, -5.433, -1.650); force (0.0064, -0.0116, 0.0037)
H15: at (-2.707, -4.205, 2.404); force (-0.0005, 0.0014, -0.0019)
H16: at (0.143, -5.864, 2.837); force (-0.0029, 0.0135, -0.0023)
H17: at (-0.563, -3.187, 4.729); force (0.0009, -0.0010, -0.0079)
H18: at (3.655, -0.995, 3.403); force (-0.0054, -0.0139, -0.0251)
H19: at (4.450, -0.928, 0.040); force (-0.0172, -0.0163, 0.0185)
H20: at (4.226, -3.853, 1.738); force (0.0026, -0.0105, -0.0015)
H21: at (-2.722, -0.088, 0.316); force (-0.0338, -0.0006, -0.0071)
H22: at (2.223, 2.736, -0.652); force (0.0034, 0.0017, 0.0051)
H23: at (0.334, 1.242, -3.023); force (0.0006, 0.0124, 0.0196)
H24: at (-1.452, 5.658, 0.409); force (-0.0085, -0.0099, -0.0112)
H25: at (-2.320, 7.675, -3.767); force (-0.0084, 0.0266, 0.0008)
H26: at (-0.967, 4.981, -5.435); force (-0.0001, 0.0073, 0.0084)

## O=P(O)(O)O[P@@](=O)(O)OCCc1ccccc1

Energy above the relaxed shape: 0.1038 hartree

O1: at (-2.778, -6.199, 2.016); force (0.0002, 0.0013, -0.0065)
P2: at (-2.387, -3.540, 2.604); force (0.0040, -0.0070, 0.0224)
O3: at (-4.758, -1.826, 2.308); force (0.0011, -0.0001, -0.0025)
O4: at (-1.293, -2.866, 5.267); force (-0.0106, 0.0023, -0.0082)
O5: at (-0.385, -2.310, 0.673); force (-0.0438, 0.0270, -0.0289)
P6: at (2.119, -3.567, -0.004); force (0.0808, -0.0249, 0.3048)
O7: at (3.424, -3.985, 3.006); force (-0.0566, 0.0157, -0.1161)
O8: at (1.808, -6.066, -1.114); force (-0.0237, -0.0764, -0.0693)
O9: at (3.878, -1.878, -1.266); force (0.0349, 0.0521, -0.0684)
C10: at (2.906, -0.999, -3.662); force (0.0091, 0.0150, -0.0187)
C11: at (2.734, 1.866, -3.612); force (-0.0013, 0.0006, -0.0010)
C12: at (0.822, 2.811, -1.731); force (-0.0003, 0.0004, 0.0010)
C13: at (-1.720, 2.996, -2.397); force (-0.0007, -0.0002, -0.0006)
C14: at (-3.525, 3.714, -0.626); force (-0.0004, -0.0001, 0.0000)
C15: at (-2.801, 4.243, 1.850); force (-0.0001, 0.0002, -0.0005)
C16: at (-0.265, 4.070, 2.528); force (0.0008, 0.0001, 0.0004)
C17: at (1.533, 3.370, 0.744); force (0.0004, 0.0000, 0.0002)
H18: at (-4.363, -0.041, 2.322); force (-0.0001, 0.0005, 0.0006)
H19: at (0.489, -3.341, 5.347); force (0.0116, -0.0026, -0.0073)
H20: at (0.383, -6.992, -0.410); force (-0.0022, -0.0029, 0.0024)
H21: at (1.065, -1.849, -4.021); force (-0.0020, 0.0007, -0.0027)
H22: at (4.233, -1.639, -5.094); force (-0.0012, -0.0002, -0.0009)
H23: at (2.226, 2.485, -5.513); force (0.0002, 0.0000, 0.0000)
H24: at (4.601, 2.627, -3.186); force (0.0000, -0.0009, 0.0000)
H25: at (-2.298, 2.575, -4.314); force (0.0000, 0.0001, 0.0000)
H26: at (-5.487, 3.869, -1.178); force (0.0003, 0.0000, 0.0000)
H27: at (-4.193, 4.833, 3.226); force (0.0001, -0.0001, 0.0000)
H28: at (0.313, 4.483, 4.444); force (-0.0001, -0.0004, -0.0005)
H29: at (3.499, 3.220, 1.284); force (-0.0002, -0.0003, 0.0004)